# Enthalpies of isomers of C5H8N2O2 (computed, isolated molecules, 298.15 K, from a machine-learned potential, ±0.4 kcal/mol)

| isomer | ΔH relative to the lowest isomer listed (kcal/mol) |
| --- | --- |
| COc1cc(CO)n[nH]1 | 7.2 |
| COc1c[nH]c(OC)n1 | 0.0 |